Computed conformers (gas phase, atoms numbered as in the SMILES, hydrogens last, from a machine-learned potential, ±0.4 kJ/mol)

CNc1cccc(OCC(=O)c2ncn[nH]2)c1:

conformer: shape | relative energy (kJ/mol)
1: C1-N2-C3-C4 165°; C6-C7-O8-C9 1°; C7-O8-C9-C10 179°; O8-C9-C10-O11 1°; C9-C10-C12-N13 0° | 0.0
2: C1-N2-C3-C4 -17°; C6-C7-O8-C9 1°; C7-O8-C9-C10 76°; O8-C9-C10-O11 7°; C9-C10-C12-N13 2° | 0.2
3: C1-N2-C3-C4 -19°; C6-C7-O8-C9 -1°; C7-O8-C9-C10 -179°; O8-C9-C10-O11 1°; C9-C10-C12-N13 0° | 1.6
4: C1-N2-C3-C4 -17°; C6-C7-O8-C9 -179°; C7-O8-C9-C10 179°; O8-C9-C10-O11 0°; C9-C10-C12-N13 0° | 2.1
5: C1-N2-C3-C4 -163°; C6-C7-O8-C9 -177°; C7-O8-C9-C10 177°; O8-C9-C10-O11 1°; C9-C10-C12-N13 0° | 2.3

CNc1cccc(OCc2nnno2)c1NNCCO:

1: C1-N2-C3-C4 18°; C6-C7-O8-C9 4°; C7-O8-C9-C10 177°; O8-C9-C10-N11 132°; C7-C15-N16-N17 110° | 0.0
2: C1-N2-C3-C4 13°; C6-C7-O8-C9 -13°; C7-O8-C9-C10 -66°; O8-C9-C10-N11 143°; C7-C15-N16-N17 -127°; hydrogen bond N16-H···O20 2.26 Å | 2.8
3: C1-N2-C3-C4 20°; C6-C7-O8-C9 19°; C7-O8-C9-C10 68°; O8-C9-C10-N11 24°; C7-C15-N16-N17 61° | 9.3
4: C1-N2-C3-C4 -11°; C6-C7-O8-C9 130°; C7-O8-C9-C10 -54°; O8-C9-C10-N11 114°; C7-C15-N16-N17 120°; hydrogen bond N17-H···N11 2.21 Å | 10.5
5: C1-N2-C3-C4 -12°; C6-C7-O8-C9 27°; C7-O8-C9-C10 60°; O8-C9-C10-N11 -141°; C7-C15-N16-N17 126° | 10.7